One bond to hydrogen stretched or pressed, calculated positions (Å) and forces (eV/Å, ±0.009). Atoms in the order of the SMILES, hydrogens last

| molecule | bond | relaxed length (Å) | length (Å) | force on H, away from its neighbour (eV/Å) | energy above the relaxed shape (eV) |
| --- | --- | --- | --- | --- | --- |
| O=CCC[C@H]1CO1 | C4–H11 | 1.10 | 0.96 | 6.35 | 0.36 |

**O=CCC[C@H]1CO1**

| atom | x (Å) | y (Å) | z (Å) | Fx (eV/Å) | Fy (eV/Å) | Fz (eV/Å) |
| --- | --- | --- | --- | --- | --- | --- |
| O1 | -1.49 | -1.78 | 1.05 | -0.02 | 0.02 | -0.07 |
| C2 | -1.83 | -1.34 | -0.02 | 0.01 | -0.02 | 0.05 |
| C3 | -0.91 | -0.61 | -0.96 | -0.05 | -0.01 | 0.09 |
| C4 | 0.50 | -0.43 | -0.43 | -3.58 | -1.93 | 4.47 |
| C5 | 0.55 | 0.58 | 0.68 | -0.09 | -0.07 | 0.15 |
| C6 | 1.63 | 1.55 | 0.79 | -0.01 | -0.01 | 0.02 |
| O7 | 0.35 | 1.94 | 0.27 | 0.00 | 0.01 | -0.02 |
| H8 | -2.87 | -1.45 | -0.37 | -0.01 | 0.00 | 0.00 |
| H9 | -1.36 | 0.35 | -1.20 | 0.01 | -0.01 | 0.00 |
| H10 | -0.91 | -1.18 | -1.90 | 0.01 | -0.01 | -0.01 |
| H11 | 1.07 | -0.12 | -1.14 | 3.76 | 2.02 | -4.70 |
| H12 | 0.89 | -1.38 | -0.07 | -0.06 | -0.02 | 0.08 |
| H13 | 0.01 | 0.31 | 1.58 | 0.01 | 0.03 | 0.00 |
| H14 | 2.43 | 1.53 | 0.06 | 0.02 | 0.02 | -0.02 |
| H15 | 1.87 | 1.98 | 1.76 | 0.00 | -0.01 | -0.03 |